# Geometry and vibrations of CCO[C@@H]1COCN[C@@H]1C(=O)O[C@]12CCCCC[C@H]1CCN2, C16H28N2O4, computed (isolated molecules, Å, at the energy minimum)

50
C16H28N2O4
C -0.219 3.554 1.270
C -2.429 2.246 1.051
H 2.828 3.532 0.502
H -2.515 -1.222 -1.518
H -2.132 4.327 0.687
C -1.792 0.866 0.938
H -2.806 -2.179 0.777
H 0.835 2.543 -0.281
C -2.951 -2.799 -0.106
H 1.961 0.045 2.522
H 2.643 -3.049 -3.067
H -3.367 2.252 0.490
O 1.011 0.331 0.071
H -1.385 3.293 -0.511
N 1.782 1.009 2.279
H -2.549 0.120 1.185
O -0.811 -2.211 -0.913
H -0.343 3.483 2.355
H 2.160 3.709 2.126
H -2.329 -2.864 -2.159
H 3.426 1.220 0.935
H -2.694 2.420 2.098
H -1.495 0.668 -0.096
C 0.740 1.131 1.320
H 0.788 -1.826 -3.855
H -0.760 1.183 2.810
H 3.664 1.907 2.551
C 1.311 -0.963 0.175
O 0.695 -3.684 -2.951
C 2.932 1.742 1.764
C 2.266 3.024 1.284
C -1.565 3.402 0.564
C -2.179 -2.238 -1.276
C 1.430 -1.579 -1.205
C 0.155 -2.399 -3.164
C 1.988 -3.582 -2.367
N 2.026 -2.897 -1.109
O 1.454 -1.583 1.200
C 0.864 2.584 0.808
H -0.816 -2.535 -3.635
H -0.291 -0.590 -2.084
H -4.014 -2.838 -0.338
H 0.160 4.560 1.076
C 0.044 -1.612 -1.862
H -2.605 -3.805 0.121
H 2.340 -4.600 -2.239
H 1.549 -3.422 -0.387
C -0.596 0.661 1.866
H -0.483 -0.396 2.108
H 2.076 -0.939 -1.813

Harmonic vibrations (cm^-1): 21, 32, 46, 59, 73, 80, 101, 117, 135, 153, 182, 195, 203, 234, 253, 259, 276, 290, 301, 325, 334, 348, 386, 400, 415, 437, 440, 454, 506, 544, 573, 600, 617, 628, 681, 720, 743, 770, 817, 821, 829, 832, 837, 857, 862, 872, 895, 911, 914, 947, 952, 954, 976, 986, 992, 1013, 1018, 1038, 1063, 1074, 1083, 1106, 1111, 1126, 1130, 1145, 1158, 1162, 1173, 1180, 1188, 1202, 1213, 1218, 1227, 1239, 1243, 1248, 1275, 1284, 1299, 1307, 1308, 1314, 1320, 1324, 1340, 1350, 1364, 1371, 1378, 1384, 1386, 1391, 1395, 1400, 1404, 1406, 1412, 1422, 1440, 1480, 1486, 1488, 1488, 1491, 1495, 1498, 1499, 1503, 1507, 1508, 1511, 1529, 1531, 1779, 2971, 2986, 2990, 2993, 2995, 3012, 3014, 3020, 3030, 3040, 3047, 3051, 3053, 3055, 3057, 3062, 3065, 3071, 3079, 3103, 3104, 3114, 3116, 3131, 3137, 3142, 3536, 3568
Zero-point energy: 279.0 kcal/mol
Entropy at 298.15 K (vibrations below 60 cm^-1 counted as 60): 624.0 J/(mol K)
Rotational constants (GHz): 0.444, 0.201, 0.162